# Calculated reaction enthalpies from bond strengths (gas phase, 298.15 K, bond dissociation enthalpies in kJ/mol, ±2 kJ/mol)

COC(=O)CC(N)C(=O)NCC(=O)O + hydrogen sulfide, S → COC(=O)CS + NCC(=O)NCC(=O)O: ΔH 41 kJ/mol
  broken: C-C in COC(=O)CC(N)C(=O)NCC(=O)O 314, S-H in hydrogen sulfide, S 380
  formed: C-S in COC(=O)CS 289, C-H in NCC(=O)NCC(=O)O 364

CS(=O)(=O)NCO + chlorine, ClCl → CS(=O)(=O)NC(O)Cl + hydrogen chloride, Cl: ΔH -125 kJ/mol
  broken: C-H in CS(=O)(=O)NCO 402, Cl-Cl in chlorine, ClCl 242
  formed: C-Cl in CS(=O)(=O)NC(O)Cl 338, H-Cl in hydrogen chloride, Cl 431

N#Cc1ccc(CC(=O)CCO)cc1 + chlorine, ClCl → N#Cc1ccc(CCl)cc1 + O=C(Cl)CCO: ΔH -106 kJ/mol
  broken: C-C in N#Cc1ccc(CC(=O)CCO)cc1 299, Cl-Cl in chlorine, ClCl 242
  formed: C-Cl in N#Cc1ccc(CCl)cc1 293, C-Cl in O=C(Cl)CCO 354

CB(C)COC(F)(F)F + methane, C → CC(F)(F)F + CB(C)CO: ΔH 16 kJ/mol
  broken: C-O in CB(C)COC(F)(F)F 426, C-H in methane, C 438
  formed: C-C in CC(F)(F)F 430, O-H in CB(C)CO 418